# Tautomers, calculated (isolated molecules, 298.15 K, machine-learned potential, ±0.6 kcal/mol)

tautomer A	tautomer B	ΔH (A to B) (kcal/mol)	ΔG (A to B) (kcal/mol)	B at equilibrium (%)
COC(O)=COC(=O)c1cccc(CN)c1	COC(=O)COC(=O)c1cccc(CN)c1	-26.5	-26.3	>99
C=C(O)Oc1cc(Cl)c(C(N)=O)o1	CC(=O)Oc1cc(Cl)c(C(N)=O)o1	-26.4	-27.2	>99
C=C(O)Oc1cc(Cl)c(C(=N)O)o1	CC(=O)Oc1cc(Cl)c(C(N)=O)o1	-38.2	-39.7	>99
CC(=O)Oc1cc(Cl)c(C(=N)O)o1	CC(=O)Oc1cc(Cl)c(C(N)=O)o1	-11.7	-12.9	>99
CS(=O)(=O)CNC(O)=NC[N+](=O)[O-]	CS(=O)(=O)CNC(=O)NC[N+](=O)[O-]	-15.2	-15.7	>99
CS(=O)(=O)CN=C(O)NC[N+](=O)[O-]	CS(=O)(=O)CNC(=O)NC[N+](=O)[O-]	-10.5	-11.6	>99
CS(=O)(=O)CN=C(O)NC=[N+]([O-])O	CS(=O)(=O)CNC(=O)NC[N+](=O)[O-]	-26.1	-26.4	>99
CS(=O)(=O)CNC(O)=NC=[N+]([O-])O	CS(=O)(=O)CNC(=O)NC[N+](=O)[O-]	-18.3	-18.7	>99
C=C(O)c1cnc(Cl)cn1	CC(=O)c1cnc(Cl)cn1	-8.5	-9.3	>99
C=C(O)CC(=O)N(C)CC1CC1	CC(=O)CC(=O)N(C)CC1CC1	-9.9	-10.7	>99
CC(=O)C=C(O)N(C)CC1CC1	CC(=O)CC(=O)N(C)CC1CC1	-1.5	-2.2	98
CC(O)=CC(=O)N(C)CC1CC1	CC(=O)CC(=O)N(C)CC1CC1	2.2	1.4	9
C=C(O)C=C(O)N(C)CC1CC1	CC(=O)CC(=O)N(C)CC1CC1	-27.7	-28.8	>99
CP(C)CC(O)=Nc1ccncc1S(C)(=O)=O	CP(C)CC(=O)Nc1ccncc1S(C)(=O)=O	-12.6	-12.5	>99
CP(C)CC(=O)N=c1cc[nH]cc1S(C)(=O)=O	CP(C)CC(=O)Nc1ccncc1S(C)(=O)=O	-18.1	-18.2	>99
CP(C)C=C(O)N=c1cc[nH]cc1S(C)(=O)=O	CP(C)CC(=O)Nc1ccncc1S(C)(=O)=O	-32.7	-32.2	>99
CP(C)C=C(O)Nc1ccncc1S(C)(=O)=O	CP(C)CC(=O)Nc1ccncc1S(C)(=O)=O	-18.9	-18.7	>99
N=C(c1ccccc1)C(O)NCC1CC1	NC(C(=O)NCC1CC1)c1ccccc1	-20.3	-20.7	>99
NC(=C(O)NCC1CC1)c1ccccc1	NC(C(=O)NCC1CC1)c1ccccc1	-22.0	-22.2	>99
NC(C(O)=NCC1CC1)c1ccccc1	NC(C(=O)NCC1CC1)c1ccccc1	-13.9	-14.3	>99